Computed isomers (isolated molecules, 298.15 K, from a machine-learned potential, ±0.01 eV)

**C16H17NO**

isomer	relative enthalpy (eV)
C=C[C@H](C[C@@H](C=C)c1ccc(C#N)cc1)C(C)=O	0.000
C=C[C@@H](C[C@@H](C=C)C(C)=O)c1ccc(C#N)cc1	0.004

**C7H14O**

isomer	relative enthalpy (eV)
C[C@@H]1CC[C@@H](O)CC1	0.000
C[C@@H]1CC[C@H](O)CC1	0.019